Enthalpies of isomers (calculated, isolated molecules, 298.15 K, ±0.3 kcal/mol)

C13H14N2:

isomer: relative enthalpy (kcal/mol)
C=C[C@H](N/C=C\C#CC)c1ccncc1: 0.0
C=C[C@H](N/C=C/C#CC)c1ccncc1: 1.9

C4H8O3:

CC(=O)CC(O)O: 0.0
C[C@H](O)[C@@H](O)C=O: 11.8
CO[C@H](O)C(C)=O: 13.9